Enthalpies of isomers, calculated (gas phase, 298.15 K)

C10H17NO (±0.9 kJ/mol)

{"isomer": "NC(=O)[C@H]1CCCC[C@H]1C1CC1", "enthalpy_above_the_lowest_of_these_kj_per_mol": 9}
{"isomer": "NC(=O)[C@H]1CCCC[C@@H]1C1CC1", "enthalpy_above_the_lowest_of_these_kj_per_mol": 0}

C9H13NO2 (±2 kJ/mol)

{"isomer": "C=C[C@H](N/C=C/[C@@H]1CO1)[C@H]1CO1", "enthalpy_above_the_lowest_of_these_kj_per_mol": 262}
{"isomer": "C#CCCN(C)/C=C/C(=O)OC", "enthalpy_above_the_lowest_of_these_kj_per_mol": 106}
{"isomer": "COCN(C)/C=C/c1ccco1", "enthalpy_above_the_lowest_of_these_kj_per_mol": 66}
{"isomer": "CC#C/C=C\\N(C)CCC(=O)O", "enthalpy_above_the_lowest_of_these_kj_per_mol": 58}
{"isomer": "C=C/C=C\\N[C@H](C=C)OC(C)=O", "enthalpy_above_the_lowest_of_these_kj_per_mol": 15}
{"isomer": "C=C/C=C/N[C@H](C=C)CC(=O)O", "enthalpy_above_the_lowest_of_these_kj_per_mol": 0}

C14H16O (±1 kJ/mol)

{"isomer": "OCC[C@@H]1C=C[C@@H](c2ccccc2)C=C1", "enthalpy_above_the_lowest_of_these_kj_per_mol": 2}
{"isomer": "OCC[C@@H]1C=C[C@H](c2ccccc2)C=C1", "enthalpy_above_the_lowest_of_these_kj_per_mol": 0}

C8H12N6OS (±1.1 kJ/mol)

{"isomer": "O=C(Nc1cnns1)N[C@]12CCN[C@@H]1NC2", "enthalpy_above_the_lowest_of_these_kj_per_mol": 138}
{"isomer": "O=C(Nc1cnns1)N[C@]12CCN[C@H]1NC2", "enthalpy_above_the_lowest_of_these_kj_per_mol": 0}

C12H12O3 (±1 kJ/mol)

{"isomer": "O=CCC(=O)/C=C(/O)Cc1ccccc1", "enthalpy_above_the_lowest_of_these_kj_per_mol": 41}
{"isomer": "O=CCC(=O)/C=C(\\O)Cc1ccccc1", "enthalpy_above_the_lowest_of_these_kj_per_mol": 0}

C2H2BrCl (±0.6 kJ/mol)

{"isomer": "Cl/C=C/Br", "enthalpy_above_the_lowest_of_these_kj_per_mol": 2}
{"isomer": "Cl/C=C\\Br", "enthalpy_above_the_lowest_of_these_kj_per_mol": 0}